# Conformers, calculated (isolated molecules, atoms numbered as in the SMILES, hydrogens last, machine-learned potential, ±0.1 kcal/mol)

## O=C(O)CCC(=O)O

conformer	shape	energy above the lowest (kcal/mol)
1	O1-C2-O3-H9 0°; O1-C2-C4-C5 -11°; C2-C4-C5-C6 -69°; C4-C5-C6-O7 -11°; C5-C6-O8-H14 179°	0.00
2	O1-C2-O3-H9 -2°; O1-C2-C4-C5 158°; C2-C4-C5-C6 -62°; C4-C5-C6-O7 -4°; C5-C6-O8-H14 180°	1.54
3	O1-C2-O3-H9 0°; O1-C2-C4-C5 0°; C2-C4-C5-C6 -179°; C4-C5-C6-O7 90°; C5-C6-O8-H14 178°	2.13
4	O1-C2-O3-H9 176°; O1-C2-C4-C5 -110°; C2-C4-C5-C6 -78°; C4-C5-C6-O7 8°; C5-C6-O8-H14 -179°; hydrogen bond O3-H···O7 1.84 Å	2.58
5	O1-C2-O3-H9 0°; O1-C2-C4-C5 132°; C2-C4-C5-C6 -179°; C4-C5-C6-O7 130°; C5-C6-O8-H14 -179°	3.27

## N=C(C[C@H]1CO1)OCC(N)=O

conformer	shape	energy above the lowest (kcal/mol)
1	N1-C2-C3-C4 88°; C2-C3-C4-C5 -31°; N1-C2-O7-C8 -2°; C2-O7-C8-C9 -86°; O7-C8-C9-N10 -7°; hydrogen bond N10-H···O6 2.06 Å	0.00
2	N1-C2-C3-C4 -120°; C2-C3-C4-C5 -148°; N1-C2-O7-C8 6°; C2-O7-C8-C9 159°; O7-C8-C9-N10 -11°	1.12
3	N1-C2-C3-C4 27°; C2-C3-C4-C5 -141°; N1-C2-O7-C8 -5°; C2-O7-C8-C9 89°; O7-C8-C9-N10 -58°; hydrogen bond N1-H···O6 2.28 Å; hydrogen bond N10-H···N1 2.09 Å	1.44
4	N1-C2-C3-C4 -75°; C2-C3-C4-C5 -18°; N1-C2-O7-C8 -6°; C2-O7-C8-C9 89°; O7-C8-C9-N10 -59°; hydrogen bond N10-H···N1 2.07 Å	1.48
5	N1-C2-C3-C4 24°; C2-C3-C4-C5 -143°; N1-C2-O7-C8 2°; C2-O7-C8-C9 -179°; O7-C8-C9-N10 3°	1.68